# Calculated bonds broken and formed (isolated molecules, 298.15 K, bond dissociation enthalpies in kJ/mol, ±1.7 kJ/mol)

COCN + hydrogen ([H][H]) → ammonia (N) + dimethyl ether (COC)
Broken: N-C in COCN 368, H-H in hydrogen ([H][H]) 435
Formed: N-H in ammonia (N) 449, C-H in dimethyl ether (COC) 402
ΔH = 803 - 851 = -48 kJ/mol

COCOC + hydrogen fluoride (F) → COCF + methanol (CO)
Broken: C-O in COCOC 371, F-H in hydrogen fluoride (F) 570
Formed: C-F in COCF 485, O-H in methanol (CO) 438
ΔH = 941 - 923 = 18 kJ/mol